Distorted molecules: calculated positions (Å) and forces (eV/Å, ±0.009); atoms in the order of the SMILES, hydrogens last

NCCC(=O)/C=C/c1ccc(F)cc1:

Energy above the relaxed shape: 1.690 eV

atom x y z Fx Fy Fz
N1 3.670 2.495 0.075 7.318 5.158 1.256
C2 3.129 2.741 -1.178 -2.592 -0.991 -1.576
C3 1.695 2.349 -0.878 -1.039 0.119 -1.128
C4 1.533 0.884 -0.548 0.075 0.000 -0.037
O5 2.477 0.114 -0.558 -0.095 -0.101 -0.064
C6 0.158 0.438 -0.222 -0.024 -0.006 0.019
C7 -0.088 -0.846 0.076 0.042 0.030 -0.016
C8 -1.377 -1.447 0.406 -0.028 -0.003 0.009
C9 -2.573 -0.717 0.438 0.016 0.011 -0.008
C10 -3.775 -1.329 0.754 -0.008 0.043 -0.010
C11 -3.774 -2.685 1.039 -0.021 -0.025 0.017
F12 -4.937 -3.278 1.346 -0.005 -0.002 -0.003
C13 -2.621 -3.443 1.019 0.045 -0.024 -0.002
C14 -1.424 -2.812 0.700 -0.027 -0.020 0.001
H15 4.084 1.634 0.224 0.059 -2.673 -0.162
H16 4.857 3.018 -0.127 -3.935 -1.433 1.376
H17 3.147 3.784 -1.495 0.213 -0.014 0.371
H18 3.493 2.133 -2.013 0.174 -0.013 0.057
H19 1.314 2.931 -0.034 0.078 0.006 -0.061
H20 1.042 2.566 -1.728 -0.255 -0.075 -0.038
H21 -0.625 1.187 -0.238 0.011 -0.002 -0.003
H22 0.767 -1.514 0.068 -0.012 0.003 -0.002
H23 -2.568 0.340 0.214 0.000 -0.008 0.004
H24 -4.703 -0.777 0.780 0.011 -0.010 0.003
H25 -2.665 -4.498 1.248 -0.002 0.026 -0.006
H26 -0.509 -3.388 0.676 0.000 0.002 0.004

Bond to hydrogen, length, relaxed length, force on H away from its neighbour:
N1–H15 0.967 1.011 2.381
N1–H16 1.313 1.010 -4.341
C2–H17 1.090 1.090 -0.118
C2–H18 1.095 1.095 0.022
C3–H19 1.094 1.094 -0.071
C3–H20 1.094 1.094 0.167
C6–H21 1.084 1.084 -0.009
C7–H22 1.085 1.085 -0.011
C9–H23 1.080 1.080 -0.009
C10–H24 1.080 1.080 -0.014
C13–H25 1.080 1.080 -0.027
C14–H26 1.081 1.081 -0.001

C=Cc1ccc(-c2ccncc2)s1:

Energy above the relaxed shape: 0.341 eV

atom x y z Fx Fy Fz
C1 0.187 4.208 -1.474 -0.702 -0.403 0.035
C2 -0.789 3.299 -1.605 -1.421 0.425 -1.527
C3 -0.807 1.924 -1.143 1.373 1.338 0.671
C4 -1.798 1.026 -1.263 -1.026 -0.686 -0.750
C5 -1.502 -0.224 -0.697 0.479 -0.420 0.839
C6 -0.275 -0.215 -0.051 -0.340 -1.255 -0.008
C7 0.366 -1.344 0.665 0.379 2.370 -0.287
C8 -0.256 -2.521 0.828 -2.330 -3.571 -0.204
C9 0.364 -3.580 1.504 0.701 0.155 0.441
N10 1.570 -3.492 2.082 0.264 0.799 -0.214
C11 2.185 -2.294 1.960 -1.516 0.271 -1.127
C12 1.618 -1.209 1.259 0.886 -0.340 0.651
S13 0.515 1.283 -0.207 -0.222 0.436 -0.367
H14 1.076 3.968 -0.926 0.402 0.124 0.165
H15 0.044 5.191 -1.887 0.211 0.104 -0.012
H16 -1.702 3.568 -2.243 1.300 -0.322 1.098
H17 -2.707 1.225 -1.812 -0.018 0.092 0.033
H18 -2.173 -1.079 -0.697 0.205 0.225 -0.057
H19 -1.262 -2.797 0.407 1.095 0.765 0.345
H20 -0.073 -4.566 1.627 -0.385 0.274 -0.246
H21 3.159 -2.192 2.363 0.713 -0.028 0.506
H22 2.154 -0.260 1.200 -0.048 -0.353 0.017

Bond to hydrogen, length, relaxed length, force on H away from its neighbour:
C1–H14 1.072 1.081 0.390
C1–H15 1.076 1.080 0.072
C2–H16 1.146 1.084 -1.723
C4–H17 1.080 1.080 0.015
C5–H18 1.087 1.079 -0.304
C8–H19 1.125 1.080 -1.296
C9–H20 1.085 1.083 -0.122
C11–H21 1.059 1.082 0.846
C12–H22 1.092 1.082 -0.331

FC(F)(F)/N=C/C=C\Cl:

Energy above the relaxed shape: 3.523 eV

atom x y z Fx Fy Fz
F1 0.295 1.039 -3.337 -1.040 0.190 3.041
C2 -0.374 0.735 -2.080 12.139 -14.102 -7.443
F3 -1.250 1.381 -1.896 -11.923 10.666 3.136
F4 -0.973 -0.604 -2.490 0.600 1.515 0.401
N5 0.560 0.323 -1.095 -2.941 1.653 2.956
C6 -0.123 0.031 0.035 5.874 -0.577 0.258
C7 0.790 -0.176 1.226 1.773 1.686 -4.746
C8 0.464 -0.664 2.343 -2.511 -2.138 6.351
Cl9 -1.198 -1.033 2.869 0.104 0.061 -0.709
H10 -1.027 -0.407 0.358 -2.130 0.480 -1.142
H11 1.863 0.033 1.154 -0.422 0.098 -0.503
H12 0.994 -0.871 3.301 0.477 0.468 -1.600

Bond to hydrogen, length, relaxed length, force on H away from its neighbour:
C6–H10 1.055 1.089 1.276
C7–H11 1.096 1.081 -0.362
C8–H12 1.114 1.078 -1.236

O=C(O)C[C@@H]1CCC=C[C@@H]1c1ccc(F)cc1:

Energy above the relaxed shape: 2.609 eV

atom x y z Fx Fy Fz
O1 1.702 -0.868 -2.746 -1.423 0.265 -0.936
C2 2.167 -0.712 -1.661 3.161 -2.150 -1.314
O3 3.209 -1.527 -1.280 0.157 -2.173 -2.490
C4 1.972 0.290 -0.680 -4.730 -0.890 3.772
C5 0.650 1.066 -0.858 -1.601 -1.436 1.761
C6 0.466 2.110 0.190 1.153 3.711 -1.263
C7 -0.745 3.119 -0.149 2.969 -5.123 -3.851
C8 -1.909 2.300 -0.583 -0.828 1.574 0.796
C9 -1.930 1.012 -0.825 0.132 0.762 -0.292
C10 -0.734 0.255 -0.869 4.437 -3.806 0.762
C11 -0.671 -0.859 0.238 0.418 -1.576 0.315
C12 -1.109 -0.608 1.554 -0.857 4.562 -2.612
C13 -1.160 -1.513 2.522 1.317 -3.973 1.485
C14 -0.668 -2.859 2.234 -1.138 4.502 -1.135
F15 -0.668 -3.696 3.212 0.077 -1.830 1.400
C16 -0.236 -3.176 0.961 -0.847 2.281 2.229
C17 -0.171 -2.204 0.005 -1.863 3.429 0.264
H18 3.345 -2.187 -2.107 -0.495 2.262 2.773
H19 2.710 0.991 -0.601 2.279 1.475 -0.004
H20 1.885 -0.276 0.319 0.486 0.894 -1.230
H21 0.741 1.453 -1.802 -0.111 1.537 -2.393
H22 1.413 2.727 0.248 -0.831 -0.349 -0.128
H23 0.408 1.718 1.156 -0.580 -0.903 1.460
H24 -0.410 3.800 -0.914 0.161 -0.031 -0.822
H25 -0.936 3.735 0.572 -1.395 3.089 4.770
H26 -2.840 2.810 -0.549 -0.814 0.448 -0.236
H27 -2.793 0.478 -1.098 -1.227 -0.285 -0.103
H28 -0.665 -0.357 -1.760 -0.319 0.047 -0.568
H29 -1.484 0.489 1.684 0.556 -2.151 0.263
H30 -1.422 -1.299 3.543 -0.270 0.103 0.097
H31 0.053 -4.125 0.866 1.271 -3.563 -1.028
H32 0.068 -2.412 -0.979 0.754 -0.701 -1.739

Bond to hydrogen, length, relaxed length, force on H away from its neighbour:
O3–H18 1.067 0.966 -3.612
C4–H19 1.021 1.093 2.660
C4–H20 1.151 1.091 -1.543
C5–H21 1.024 1.095 2.776
C6–H22 1.132 1.092 -0.892
C6–H23 1.044 1.092 1.722
C7–H24 1.078 1.095 0.614
C7–H25 0.967 1.092 5.798
C8–H26 1.062 1.084 0.921
C9–H27 1.051 1.083 1.179
C10–H28 1.083 1.092 0.420
C12–H29 1.167 1.080 -2.172
C13–H30 1.076 1.080 0.178
C16–H31 0.997 1.081 3.860
C17–H32 1.034 1.083 1.971

C=CCCC(=O)/N=C/Oc1ccccc1:

Energy above the relaxed shape: 1.907 eV

atom x y z Fx Fy Fz
C1 3.293 -0.296 0.553 0.456 0.603 -1.470
C2 3.189 -0.791 -0.707 -0.079 0.859 2.414
C3 2.064 -1.561 -1.228 -2.191 -1.731 2.355
C4 1.397 -0.973 -2.408 0.224 3.087 -0.925
C5 0.936 0.492 -2.138 0.427 3.158 -1.896
O6 1.246 1.463 -2.899 -0.820 -3.268 2.298
N7 0.053 0.729 -1.025 -0.180 -4.404 -3.382
C8 0.362 1.588 -0.232 0.061 2.954 2.676
O9 -0.340 1.873 0.895 -0.361 -0.659 -0.443
C10 -1.479 1.026 1.144 2.421 2.576 -0.358
C11 -1.390 0.300 2.282 -2.131 -2.377 0.066
C12 -2.455 -0.542 2.618 -2.278 1.875 -2.672
C13 -3.621 -0.396 1.763 -0.393 -4.357 5.109
C14 -3.588 0.405 0.712 -7.377 -0.140 -2.606
C15 -2.600 1.181 0.388 3.327 2.809 -2.366
H16 4.127 0.358 0.891 -0.625 -0.770 -0.444
H17 2.436 -0.342 1.182 -0.377 -0.355 0.701
H18 3.932 -0.570 -1.396 1.583 0.259 -1.164
H19 2.374 -2.564 -1.525 0.172 -0.127 0.180
H20 1.269 -1.714 -0.385 1.360 0.230 -1.336
H21 2.128 -0.863 -3.244 -0.797 -0.246 0.380
H22 0.497 -1.473 -2.702 -0.290 -0.676 -0.274
H23 1.158 2.278 -0.386 0.800 0.486 0.270
H24 -0.527 0.122 2.791 2.472 0.357 1.215
H25 -2.517 -1.162 3.467 0.297 -0.576 0.793
H26 -4.571 -1.030 2.076 2.048 1.511 -0.975
H27 -4.604 0.550 0.137 2.086 -0.477 0.965
H28 -2.632 1.864 -0.487 0.163 -0.602 0.889

Bond to hydrogen, length, relaxed length, force on H away from its neighbour:
C1–H16 1.112 1.080 -1.056
C1–H17 1.064 1.083 0.733
C2–H18 1.037 1.085 1.963
C3–H19 1.091 1.092 0.117
C3–H20 1.169 1.089 -1.919
C4–H21 1.116 1.088 -0.831
C4–H22 1.071 1.091 0.635
C8–H23 1.065 1.087 0.874
C11–H24 1.018 1.081 2.642
C12–H25 1.053 1.081 0.961
C13–H26 1.184 1.080 -2.710
C14–H27 1.176 1.081 -2.332
C15–H28 1.110 1.079 -1.075

C[S@@](=O)[C@H]1C=C[C@@H](C)C=C1:

Energy above the relaxed shape: 1.298 eV

atom x y z Fx Fy Fz
C1 -1.077 0.363 -2.131 -0.645 -2.738 3.941
S2 -1.699 1.711 -1.107 -2.469 0.355 0.039
O3 -3.193 1.463 -0.877 1.877 0.181 -0.341
C4 -0.878 1.411 0.534 1.290 -3.660 -2.948
C5 -1.159 0.031 0.978 -2.492 -0.879 0.346
C6 -0.258 -0.923 1.187 -1.591 -0.285 1.369
C7 1.186 -0.755 1.080 -0.912 -0.062 2.195
C8 1.604 -1.811 0.148 4.508 -0.078 -1.994
C9 1.460 0.623 0.646 1.978 0.358 -1.227
C10 0.563 1.550 0.282 1.285 1.811 1.486
H11 -0.009 0.412 -2.083 0.625 0.071 -0.472
H12 -1.399 -0.669 -1.572 0.641 2.404 -1.450
H13 -1.529 0.427 -3.071 -0.476 0.240 -1.393
H14 -1.374 2.033 1.156 -1.170 2.688 1.775
H15 -2.258 -0.227 1.129 1.515 0.426 -0.279
H16 -0.622 -1.881 1.568 0.117 0.186 -0.271
H17 1.650 -0.935 2.119 -0.433 0.228 -1.425
H18 2.759 -1.670 0.005 -1.711 -0.572 0.132
H19 1.231 -1.697 -0.867 -0.427 0.203 0.076
H20 1.468 -2.838 0.432 -0.317 -0.237 0.550
H21 2.547 0.806 0.470 -0.939 0.240 0.181
H22 0.941 2.576 0.081 -0.254 -0.879 -0.292

Bond to hydrogen, length, relaxed length, force on H away from its neighbour:
C1–H11 1.070 1.089 0.606
C1–H12 1.217 1.087 -2.874
C1–H13 1.045 1.087 1.474
C4–H14 1.010 1.094 3.324
C5–H15 1.139 1.082 -1.595
C6–H16 1.093 1.084 -0.296
C7–H17 1.152 1.098 -1.495
C8–H18 1.172 1.089 -1.771
C8–H19 1.087 1.090 0.097
C8–H20 1.074 1.090 0.412
C9–H21 1.116 1.084 -0.904
C10–H22 1.112 1.083 -0.845